**Conformers (calculated, gas phase, atoms numbered as in the SMILES, hydrogens last, ±0.4 kJ/mol)**

CN(CN)S(=O)(=O)[C@H]1c2n[nH]nc2C[C@@H]1/C=N\O:

conformer: shape | ΔE (kJ/mol)
- 1: C1-N2-C3-N4 -58°; N2-C3-N4-H24 -61°; C1-N2-S5-O6 -36°; N2-S5-C8-C9 73°; C14-C15-C16-N17 -62°; hydrogen bond N4-H···N10 2.17 Å | 0.0
- 2: C1-N2-C3-N4 84°; N2-C3-N4-H24 -60°; C1-N2-S5-O6 -42°; N2-S5-C8-C9 54°; C14-C15-C16-N17 169° | 3.0
- 3: C1-N2-C3-N4 85°; N2-C3-N4-H24 175°; C1-N2-S5-O6 29°; N2-S5-C8-C9 57°; C14-C15-C16-N17 76° | 5.0
- 4: C1-N2-C3-N4 -72°; N2-C3-N4-H24 165°; C1-N2-S5-O6 141°; N2-S5-C8-C9 63°; C14-C15-C16-N17 -62° | 7.2
- 5: C1-N2-C3-N4 65°; N2-C3-N4-H24 -64°; C1-N2-S5-O6 147°; N2-S5-C8-C9 -50°; C14-C15-C16-N17 -62° | 9.5

CC(=O)Oc1cccnc1C(C)(C)C:

- 1: C1-C2-O4-C5 -180°; C2-O4-C5-C6 -64°; N9-C10-C11-C12 1° | 0.0
- 2: C1-C2-O4-C5 -180°; C2-O4-C5-C6 64°; N9-C10-C11-C12 -1° | 1.8
- 3: C1-C2-O4-C5 -6°; C2-O4-C5-C6 -75°; N9-C10-C11-C12 -118° | 17.2